A distorted molecule, calculated positions (Å), relaxed positions (Å), forces (meV/Å, ±9) and work on the way back, half of force times distance (meV). Atoms in the order of the SMILES, hydrogens last

O=P(O)(O)OCCCCc1ccccc1

atom,x (Å),y (Å),z (Å),x0 (Å),y0 (Å),z0 (Å),Fx (meV/Å),Fy (meV/Å),Fz (meV/Å),work (meV)
O1,-1.160,-2.555,0.217,-1.161,-2.541,0.214,-69,760,1437,3
P2,-1.314,-1.877,1.535,-1.310,-1.894,1.514,1732,-2315,-2276,47
O3,0.103,-1.542,2.199,0.066,-1.558,2.219,-2879,-111,2077,75
O4,-2.147,-2.696,2.571,-2.098,-2.713,2.602,-38,-1004,436,14
O5,-2.092,-0.574,1.563,-2.129,-0.555,1.568,-1081,1533,380,36
C6,-1.589,0.593,0.910,-1.589,0.600,0.900,28,428,-265,3
C7,-2.014,0.637,-0.555,-2.005,0.647,-0.558,1844,-106,17,8
C8,-1.281,1.789,-1.282,-1.291,1.778,-1.306,-687,-1046,-1566,28
C9,-0.020,1.308,-2.050,-0.027,1.322,-2.045,11,837,1489,10
C10,1.009,0.650,-1.154,1.010,0.683,-1.160,73,4253,48,70
C11,1.201,-0.649,-1.158,1.175,-0.699,-1.134,370,-5275,204,130
C12,2.145,-1.315,-0.307,2.118,-1.291,-0.293,477,4845,809,57
C13,2.948,-0.495,0.558,2.897,-0.502,0.546,-2683,-264,-2158,82
C14,2.712,0.896,0.551,2.736,0.883,0.532,1224,-444,400,14
C15,1.816,1.470,-0.304,1.806,1.466,-0.317,-973,-373,-567,9
H16,0.792,-1.550,1.595,0.787,-1.501,1.578,2109,-83,-1984,10
H17,-2.175,-3.649,2.347,-2.183,-3.631,2.334,121,994,123,8
H18,-1.975,1.447,1.473,-1.980,1.459,1.442,-96,-173,-164,2
H19,-0.503,0.633,1.005,-0.503,0.604,1.004,-9,-144,-48,2
H20,-1.765,-0.330,-1.032,-1.780,-0.316,-1.018,-120,443,274,6
H21,-3.051,0.781,-0.636,-3.086,0.776,-0.600,-1455,82,72,27
H22,-1.041,2.587,-0.622,-1.036,2.581,-0.607,337,634,742,5
H23,-1.981,2.230,-2.031,-1.966,2.219,-2.040,493,-281,432,3
H24,0.399,2.178,-2.538,0.415,2.182,-2.553,329,209,-125,4
H25,-0.286,0.627,-2.810,-0.317,0.610,-2.819,-523,-834,-864,19
H26,0.572,-1.320,-1.783,0.556,-1.327,-1.760,486,659,416,-1
H27,2.257,-2.323,-0.300,2.234,-2.366,-0.297,218,-2781,-187,57
H28,3.661,-0.907,1.199,3.628,-0.958,1.200,975,-625,852,0
H29,3.352,1.500,1.186,3.339,1.503,1.180,-242,109,-49,2
H30,1.676,2.541,-0.329,1.690,2.542,-0.327,26,75,46,0

Sum of the work: 728 meV. Energy above the relaxed shape: 712 meV